Calculated positions (bohr) and forces (hartree/bohr, ±0.00018), one bond to hydrogen stretched or pressed. Atoms in the order of the SMILES, hydrogens last

molecule                bond    relaxed length (bohr)  length (bohr)  force on H, away from its neighbour (hartree/bohr)  energy above the relaxed shape (hartree)
CC(=O)N/C=C/COc1ccccc1  C7–H22  2.067                  2.480          -0.0733                                             0.0187

CC(=O)N/C=C/COc1ccccc1

atom  x (bohr)  y (bohr)  z (bohr)  Fx (hartree/bohr)  Fy (hartree/bohr)  Fz (hartree/bohr)
C1    0.848     4.402     -10.064   0.0001             0.0003             -0.0001
C2    -0.620    3.375     -7.852    -0.0012            0.0000             -0.0001
O3    -2.865    3.754     -7.571    0.0009             0.0000             -0.0001
N4    0.776     2.003     -6.148    0.0001             -0.0004            0.0005
C5    -0.270    0.991     -3.959    0.0005             0.0001             -0.0011
C6    1.016     -0.386    -2.286    -0.0045            0.0016             0.0004
C7    -0.204    -1.457    0.004     -0.0577            0.0179             0.0051
O8    1.043     -0.434    2.158     -0.0049            -0.0019            -0.0053
C9    0.304     -1.308    4.463     0.0000             -0.0004            0.0016
C10   1.693     -0.408    6.520     -0.0004            -0.0003            -0.0011
C11   1.085     -1.179    8.943     -0.0001            0.0000             0.0008
C12   -0.909    -2.851    9.357     -0.0004            -0.0002            -0.0008
C13   -2.283    -3.733    7.307     0.0005             0.0002             0.0006
C14   -1.694    -2.975    4.852     0.0000             -0.0003            -0.0004
H15   -0.263    4.140     -11.770   -0.0001            0.0000             0.0001
H16   1.119     6.423     -9.785    -0.0001            -0.0001            -0.0001
H17   2.686     3.511     -10.293   0.0002             -0.0001            -0.0001
H18   2.621     1.729     -6.491    0.0002             0.0001             -0.0001
H19   -2.254    1.419     -3.747    -0.0001            0.0000             0.0004
H20   3.013     -0.767    -2.547    -0.0002            -0.0004            0.0006
H21   -0.024    -3.517    0.046     -0.0045            0.0009             0.0009
H22   -2.615    -0.879    0.047     0.0711             -0.0178            -0.0020
H23   3.233     0.884     6.167     0.0002             0.0003             0.0000
H24   2.171     -0.473    10.523    0.0001             0.0000             0.0000
H25   -1.381    -3.451    11.250    0.0001             0.0001             0.0001
H26   -3.835    -5.028    7.597     -0.0001            0.0000             0.0000
H27   -2.795    -3.685    3.290     0.0002             0.0001             0.0001